Calculated electron affinities of radicals (isolated molecules, 298.15 K, from a machine-learned potential, ±0.6 kcal/mol)

radical	anion	electron affinity (kcal/mol)
O=C(Cc1ccccc1)[C]1CO1	O=C(Cc1ccccc1)[C-]1CO1	38.4
O=C([CH]c1ccccc1)C1CO1	O=C([CH-]c1ccccc1)C1CO1	52.5
[CH2]C(=O)ON1CCC(C(F)(F)F)CC1=O	[CH2-]C(=O)ON1CCC(C(F)(F)F)CC1=O	54.5
CC(=O)ON1CCC(C(F)(F)F)[CH]C1=O	CC(=O)ON1CCC(C(F)(F)F)[CH-]C1=O	55.9
[CH2]C(=O)Oc1ccc(P(=O)(OC)OC)cc1	[CH2-]C(=O)Oc1ccc(P(=O)(OC)OC)cc1	57.1
[C]#CC(C)=S	[C-]#CC(C)=S	82.7